# Computed enthalpies of isomers of C5H8FN (gas phase, 298.15 K, from a machine-learned potential, ±0.17 kcal/mol)

| isomer | enthalpy above the lowest of these (kcal/mol) |
| --- | --- |
| C=CCN/C=C\F | 0.0 |
| C=CCN/C=C/F | 2.2 |